Distorted molecules: calculated positions (Å) and forces (eV/Å, ±0.009); atoms in the order of the SMILES, hydrogens last

C=C[C@H]1CC[C@@H](CC(=O)O)CC1

Energy above the relaxed shape: 0.298 eV

atom	x (Å)	y (Å)	z (Å)	Fx (eV/Å)	Fy (eV/Å)	Fz (eV/Å)
C1	-1.239	-1.429	-3.710	-0.004	-0.018	-0.007
C2	-0.708	-0.395	-3.059	-0.063	-0.033	0.032
C3	-0.361	-0.386	-1.604	-0.132	-0.144	-0.331
C4	1.158	-0.206	-1.407	-0.812	0.029	-0.557
C5	1.403	0.442	-0.076	4.687	-1.468	1.327
C6	0.493	-0.006	1.014	-1.019	0.059	0.142
C7	0.944	0.421	2.401	0.070	0.077	-0.098
C8	0.058	-0.095	3.500	-0.042	-0.043	-0.034
O9	-0.704	-1.023	3.417	0.016	0.013	-0.006
O10	0.230	0.595	4.648	0.030	0.016	-0.023
C11	-0.889	0.575	0.666	-0.345	-0.081	0.253
C12	-1.099	0.719	-0.848	-0.021	-0.016	-0.013
H13	-1.458	-2.359	-3.199	-0.002	0.020	-0.008
H14	-1.466	-1.375	-4.765	0.006	-0.008	-0.006
H15	-0.498	0.522	-3.601	0.005	0.016	-0.008
H16	-0.666	-1.347	-1.178	0.008	0.015	-0.005
H17	1.549	0.426	-2.207	0.005	0.001	0.012
H18	1.643	-1.177	-1.512	0.040	0.064	0.176
H19	1.502	1.505	-0.118	-0.406	0.837	-0.165
H20	2.515	0.125	0.249	-2.032	0.651	-0.607
H21	0.424	-1.097	1.010	0.043	0.006	-0.049
H22	0.999	1.508	2.481	0.004	0.003	0.001
H23	1.948	0.045	2.615	0.038	-0.006	-0.014
H24	-0.340	0.173	5.303	-0.012	-0.008	0.006
H25	-0.995	1.555	1.140	0.003	-0.012	-0.010
H26	-1.660	-0.065	1.092	-0.066	0.026	-0.011
H27	-2.162	0.694	-1.084	0.011	-0.002	0.006
H28	-0.723	1.685	-1.196	-0.007	0.006	-0.002

B(Cc1ccncc1)C1CCC1

Energy above the relaxed shape: 10.039 eV

atom	x (Å)	y (Å)	z (Å)	Fx (eV/Å)	Fy (eV/Å)	Fz (eV/Å)
B1	-0.122	-1.108	-1.374	2.378	0.006	1.268
C2	1.604	-0.751	-0.887	-6.059	-9.424	-20.002
C3	1.830	-0.187	0.105	3.734	14.757	22.664
C4	1.689	-0.623	1.515	2.510	0.066	-3.150
C5	2.175	0.102	2.590	-4.220	-0.234	4.424
N6	2.045	1.465	2.683	1.585	-4.669	4.153
C7	1.988	1.952	1.533	1.160	7.845	-1.793
C8	2.065	1.470	0.323	0.237	-11.478	5.473
C9	-1.233	-0.681	-0.411	3.291	-7.409	0.760
C10	-2.646	-1.217	-0.741	2.279	4.709	6.154
C11	-2.933	0.268	-0.769	-2.075	0.845	-0.512
C12	-1.527	0.553	-0.923	0.207	3.361	-5.239
H13	-0.155	-1.669	-2.429	-0.244	0.233	0.100
H14	1.874	-1.751	-1.014	0.368	-2.354	0.494
H15	1.920	-0.445	-1.905	0.154	0.997	0.537
H16	1.666	-1.647	1.719	-0.469	-1.792	0.017
H17	1.939	-0.495	3.681	1.417	1.686	-2.934
H18	2.142	3.093	1.572	-0.853	-1.206	-0.319
H19	1.912	1.752	-0.507	-1.363	5.487	-10.572
H20	-0.928	-0.694	0.615	-0.212	-0.121	0.721
H21	-2.776	-1.572	-1.593	-0.725	-3.788	-7.233
H22	-2.961	-1.740	0.072	-1.733	-1.655	1.690
H23	-3.176	0.588	0.183	-0.955	0.699	2.011
H24	-3.578	0.711	-1.471	-1.194	0.255	-0.874
H25	-1.180	0.665	-1.987	-0.729	-0.589	-0.367
H26	-0.997	1.343	-0.647	1.511	3.773	2.530